Geometry (computed, gas phase, Å, at the energy minimum):

COc1sc(B(O)O)c(C(F)F)c1OC, C7H9BF2O4S

24
COc1sc(B(O)O)c(C(F)F)c1OC
H 3.5590 0.1368 -1.9682
B -2.4338 1.2537 1.3183
O -2.8788 2.5053 1.0458
O -3.0428 0.5447 2.3130
O 0.9864 -2.4176 -0.3588
C -1.2716 0.5255 0.5797
H 3.0118 -1.1193 -0.8335
F 0.2970 3.1614 0.1353
F -1.3339 2.8533 -1.2762
H 0.5585 2.3683 -1.6736
C 0.5412 -3.5652 0.3532
H 1.1912 -4.3781 0.0503
S -1.0430 -1.1449 0.9404
H 0.6228 -3.4046 1.4291
H -0.4919 -3.8000 0.0943
C 0.2984 -1.2843 -0.1260
C -0.1414 2.3241 -0.8446
H 3.0782 0.5843 -0.3131
C 0.5804 -0.0810 -0.7312
C 2.8813 -0.0864 -1.1506
H -2.4502 2.9184 0.2931
H -3.7642 1.0399 2.7060
O 1.5622 0.1270 -1.6553
C -0.3166 0.9387 -0.3273

Rotational constants (GHz): 0.700, 0.451, 0.294

N#CCc1ccc(-c2ccc(N)cc2)cc1, C14H12N2

28
N#CCc1ccc(-c2ccc(N)cc2)cc1
H -4.1749 -1.6417 3.7896
C 2.8882 0.3011 -4.5550
H -0.8096 -0.9779 -1.6778
H -0.5743 1.7901 1.7877
C 3.2064 0.8597 -3.2427
H 4.1694 0.4536 -2.9306
H 1.5910 1.2327 1.0885
C 0.0823 -0.4113 -1.4478
C 2.1552 0.5748 -2.1905
H -3.9443 -0.1043 4.3767
H 3.3387 1.9359 -3.3601
C -0.7265 -0.1620 0.9060
C -1.9708 0.5795 2.8536
C -1.3779 -1.3938 1.0055
H -1.1400 -2.1812 0.3028
N 2.6214 -0.1468 -5.5864
H 0.8478 -0.5749 -3.4434
C 2.3436 1.0867 -0.9071
H 3.2309 1.6662 -0.6844
N -3.5021 -0.9209 3.9893
H -2.2025 1.3572 3.5699
H -2.7820 -2.6100 2.0723
C -1.0429 0.8170 1.8507
C 0.2629 0.0941 -0.1599
C 1.4135 0.8492 0.0929
C -2.3043 -1.6409 2.0068
C 1.0163 -0.1770 -2.4517
C -2.6157 -0.6552 2.9450

Rotational constants (GHz): 2.146, 0.202, 0.188

CCc1ncc(S)c(C)n1, C7H10N2S

20
CCc1ncc(S)c(C)n1
H -1.6113 -1.3075 1.9485
H 1.9207 -1.4404 -1.9624
N -0.7382 0.2479 0.1413
C -1.0533 2.1135 -1.3653
S 1.0828 0.8890 -3.3924
H -1.8671 2.3006 -0.6722
C 1.1513 -0.9482 -1.3798
H -0.3482 2.9450 -1.3123
H -0.0078 -1.4281 3.8633
C -0.3815 0.8287 -1.0058
H 1.2609 2.1558 -3.0005
C 0.2883 -0.9808 2.9161
C 0.5960 0.2445 -1.8223
H -1.4294 2.0750 -2.3873
H 1.3423 -1.1991 2.7492
H -0.4345 -2.6086 1.6958
C -0.1573 -0.9131 0.4678
H 0.1682 0.0987 2.9947
N 0.7788 -1.5425 -0.2473
C -0.5608 -1.5305 1.7710

Rotational constants (GHz): 2.531, 0.686, 0.571